**Geometry (calculated, isolated molecules, Å, at the energy minimum)**

20
C5H11BrN2O
N -0.2466 -0.1186 1.6926
H 1.4955 0.0983 -0.6725
H 1.3390 -1.3565 1.2400
N 0.7019 -0.5043 -0.5366
C -0.0930 -0.7414 -1.5972
H -0.2440 -1.8971 0.6365
H -0.5645 0.4480 -3.2958
C 0.2808 -0.1267 -2.9353
H -2.1625 -0.5838 1.0035
H -1.5060 0.9073 0.3107
C 0.5829 1.0302 2.0045
H -2.0453 0.8793 1.9981
Br 1.8169 1.0648 -2.9561
C 0.4003 -1.0356 0.7917
H 1.5487 0.6951 2.3818
H 0.7507 1.6873 1.1383
H 0.0996 1.6212 2.7802
H 0.4999 -0.9275 -3.6330
O -1.0963 -1.4337 -1.5719
C -1.5580 0.2936 1.2206

Structure: CN(C)CNC(=O)CBr

24
C6H12N2O4
C -1.3966 -1.3718 -2.7448
H -2.1584 -0.6697 -3.0794
O 2.2101 0.9109 -0.4005
H -1.8544 -2.3539 -2.6461
O -0.9308 1.1266 2.4757
H -1.0484 1.0058 -2.0763
H 0.5125 -1.5844 -0.0194
H -0.3381 -2.8789 -0.8636
H -0.9238 0.3143 4.1356
N -0.0615 0.9419 -0.2546
O -0.0965 0.1391 4.6304
N -0.8747 -0.9542 -1.4552
O 0.8739 0.6450 3.6993
H 0.9691 -1.9912 -1.6820
C 0.2724 1.1405 2.6100
C 1.2786 1.6863 1.6457
H 2.2875 1.5118 2.0037
C 0.1241 -1.9011 -0.9846
H 0.6269 0.4096 -2.1102
H -0.6146 -1.4336 -3.5165
H 1.1096 2.7625 1.5825
C 1.1890 1.1190 0.2256
H -0.8359 1.0429 0.3832
C -0.3200 0.3824 -1.5584

Structure: CN(C)CNC(=O)CC(=O)OO

25
C6H15N3O
N 1.7017 1.5965 1.3174
H 0.3540 1.1335 -0.1354
H 2.4459 2.2039 0.9971
H 1.3879 -0.4025 1.7906
C -2.5113 0.5307 0.4050
N 0.1840 0.3963 -0.8081
H 1.4713 1.8918 2.2565
H 2.9307 -1.2515 -0.0727
H -0.9100 -0.3170 -2.3920
C 1.1616 -0.5333 -0.9462
O 1.0836 -1.4899 -1.7012
C -1.0841 0.2993 -1.5138
H 3.0800 0.0641 1.8969
H -1.6744 -2.2314 -1.2641
H -1.0999 -1.7481 0.3369
C 2.1628 0.2026 1.3179
C -1.9267 -1.6498 -0.3808
H -3.4109 0.1316 0.8709
H -1.3755 1.3020 -1.8240
H -1.7129 0.5387 1.1630
N -2.1774 -0.2690 -0.7573
H -2.7094 1.5581 0.1007
C 2.4047 -0.3000 -0.1006
H 3.0494 0.4058 -0.6322
H -2.8252 -2.0622 0.0758

Structure: CN(C)CNC(=O)CCN